Computed bonds broken and formed (isolated molecules, 298.15 K, bond dissociation enthalpies in kJ/mol, machine-learned potential, ±2 kJ/mol)

CC(=O)NC1CCCC(C(C)=O)C1 + S (hydrogen sulfide) -> CC(=O)NC1CCCC(S)C1 + CC=O (acetaldehyde)
Broken: C-C in CC(=O)NC1CCCC(C(C)=O)C1 346.5, S-H in S (hydrogen sulfide) 380.5
Formed: C-S in CC(=O)NC1CCCC(S)C1 312.5, C-H in CC=O (acetaldehyde) 372.9
ΔH = 727.0 - 685.4 = 41.6 kJ/mol